Bonds broken and formed, computed (isolated molecules, 298.15 K, bond dissociation enthalpies in kcal/mol, machine-learned potential, ±0.6 kcal/mol)

O=Cc1ccc(Cl)[nH]1 + BrBr -> Clc1ccc(Br)[nH]1 + O=CBr; broken C-C in O=Cc1ccc(Cl)[nH]1 110.8, Br-Br in BrBr 46.0; formed C-Br in Clc1ccc(Br)[nH]1 86.7, C-Br in O=CBr 67.7; ΔH 156.8 - 154.4 = 2.4 kcal/mol

CSc1ccc(NC(C)=O)nc1 + C -> CC(C)=O + CSc1ccc(N)nc1; broken C-N in CSc1ccc(NC(C)=O)nc1 84.3, C-H in C 104.7; formed C-C in CC(C)=O 84.2, N-H in CSc1ccc(N)nc1 92.3; ΔH 189.0 - 176.5 = 12.5 kcal/mol

CC(=O)OC1NC(=O)C1C(C)C + O -> CC(=O)O + CC(C)C1C(=O)NC1O; broken C-O in CC(=O)OC1NC(=O)C1C(C)C 98.2, O-H in O 118.6; formed C-O in CC(=O)O 109.3, O-H in CC(C)C1C(=O)NC1O 104.6; ΔH 216.8 - 213.9 = 2.9 kcal/mol